Computed reaction enthalpies from bond strengths (gas phase, 298.15 K, bond dissociation enthalpies in kJ/mol, ±2 kJ/mol)

CC(=O)NC1CN(C=O)CCO1 + hydrogen chloride, Cl -> CC(=O)NC1CN(Cl)CCO1 + formaldehyde, C=O; broken N-C in CC(=O)NC1CN(C=O)CCO1 394, Cl-H in hydrogen chloride, Cl 431; formed N-Cl in CC(=O)NC1CN(Cl)CCO1 242, C-H in formaldehyde, C=O 368; ΔH 825 - 610 = 215 kJ/mol